Distorted molecules: calculated positions (Å) and forces (eV/Å, ±0.009); atoms in the order of the SMILES, hydrogens last

# N#CC(O)(O)Cc1ccc(Cl)cc1

Energy above the relaxed shape: 0.43 eV

atom x y z Fx Fy Fz
N1 2.59 3.79 -0.31 0.00 -0.01 0.00
C2 2.16 2.73 -0.19 0.00 0.01 0.00
C3 1.56 1.38 0.02 -0.01 0.00 -0.04
O4 1.94 0.88 1.27 0.00 -0.01 0.00
O5 2.05 0.60 -1.03 0.04 0.05 0.02
C6 0.03 1.49 0.02 0.02 0.01 0.01
C7 -0.61 0.13 0.02 -0.10 0.01 -0.77
C8 -1.03 -0.45 -1.18 0.46 0.94 0.22
C9 -1.59 -1.72 -1.21 0.31 2.16 -4.80
C10 -1.73 -2.36 -0.11 -0.73 -3.85 7.30
Cl11 -2.44 -3.99 -0.04 0.28 0.75 -0.38
C12 -1.34 -1.86 1.19 0.03 0.61 -1.80
C13 -0.77 -0.59 1.20 -0.19 -0.60 0.53
H14 2.89 0.74 1.25 0.00 -0.01 0.00
H15 1.55 -0.23 -1.02 -0.03 -0.03 0.00
H16 -0.25 2.06 0.90 0.00 0.00 -0.01
H17 -0.26 2.05 -0.87 0.00 0.00 0.00
H18 -0.92 0.11 -2.11 0.01 0.02 0.01
H19 -1.92 -2.16 -2.14 0.04 0.10 -0.08
H20 -1.46 -2.41 2.11 -0.10 -0.16 -0.23
H21 -0.45 -0.16 2.14 0.01 0.02 0.00

Bond to hydrogen, length, relaxed length, force on H away from its neighbour:
O4–H14 0.96 0.96 0.00
O5–H15 0.97 0.97 0.04
C6–H16 1.09 1.09 -0.01
C6–H17 1.09 1.09 0.00
C8–H18 1.09 1.09 0.00
C9–H19 1.08 1.08 0.02
C12–H20 1.08 1.08 -0.10
C13–H21 1.08 1.08 0.01

# C=CO[C@H](/C=C\CC#N)CO

Energy above the relaxed shape: 0.61 eV

atom x y z Fx Fy Fz
C1 -0.22 -2.44 -1.08 0.00 0.01 0.00
C2 -1.05 -1.78 -0.27 -0.02 0.02 0.01
O3 -1.19 -0.44 -0.13 -0.01 -0.03 -0.01
C4 -0.42 0.40 -0.99 0.01 -0.01 0.00
C5 1.05 0.45 -0.67 0.03 0.01 -0.03
C6 1.64 0.30 0.52 -0.05 -0.02 0.05
C7 0.96 -0.04 1.82 0.02 0.00 0.03
C8 1.60 0.65 2.94 -6.43 -6.95 -11.03
N9 2.07 1.16 3.75 6.43 6.95 11.00
C10 -1.05 1.77 -0.88 -0.02 0.00 -0.01
O11 -2.39 1.77 -1.33 0.02 0.01 0.00
H12 0.49 -1.95 -1.73 0.00 0.00 0.00
H13 -0.25 -3.51 -1.08 0.00 -0.01 0.00
H14 -1.74 -2.30 0.38 0.01 0.01 -0.01
H15 -0.55 0.03 -2.02 0.01 0.01 0.01
H16 1.68 0.69 -1.51 -0.01 0.00 0.00
H17 2.72 0.40 0.57 0.02 0.00 -0.01
H18 -0.09 0.21 1.80 0.01 0.00 0.00
H19 1.04 -1.12 2.00 -0.01 0.02 -0.02
H20 -0.51 2.47 -1.51 -0.01 0.00 0.00
H21 -0.97 2.11 0.15 0.01 0.00 0.00
H22 -2.86 1.12 -0.80 -0.01 -0.01 0.01

Bond to hydrogen, length, relaxed length, force on H away from its neighbour:
C1–H12 1.08 1.08 0.00
C1–H13 1.07 1.07 0.01
C2–H14 1.08 1.08 -0.02
C4–H15 1.10 1.10 -0.01
C5–H16 1.08 1.08 -0.01
C6–H17 1.09 1.09 0.02
C7–H18 1.08 1.08 -0.01
C7–H19 1.10 1.10 -0.02
C10–H20 1.09 1.09 0.00
C10–H21 1.09 1.09 0.00
O11–H22 0.96 0.96 0.02

# C/C(N)=C/S(C)(=O)=O

Energy above the relaxed shape: 3.36 eV

atom x y z Fx Fy Fz
C1 -0.19 -0.06 -2.53 -4.36 1.88 3.18
C2 -0.32 0.36 -0.90 1.09 -11.14 -6.79
N3 -0.33 1.54 -0.62 1.63 7.37 -6.40
C4 -0.37 -0.75 -0.16 1.18 -3.03 3.28
S5 -0.42 -0.52 1.68 -2.70 -8.27 -4.30
C6 1.13 -0.52 2.11 4.78 3.38 2.74
O7 -0.91 0.75 1.87 -2.28 4.15 1.60
O8 -0.95 -1.80 2.22 0.31 2.90 -0.42
H9 -1.13 0.36 -3.02 0.66 -0.76 0.72
H10 -0.16 -1.10 -2.71 0.39 -0.88 0.07
H11 0.50 0.53 -2.97 3.03 1.38 -1.31
H12 -0.55 2.18 -1.37 0.22 -0.10 0.53
H13 -0.61 1.77 0.19 -2.46 2.69 8.01
H14 0.00 -1.87 -0.44 -1.33 3.15 0.36
H15 1.78 -1.27 1.85 0.76 -2.51 -0.87
H16 1.63 0.37 1.71 -0.36 0.05 -0.20
H17 1.27 -0.37 3.19 -0.57 -0.28 -0.22

Bond to hydrogen, length, relaxed length, force on H away from its neighbour:
C1–H9 1.14 1.09 -1.13
C1–H10 1.06 1.08 0.87
C1–H11 1.01 1.09 3.45
N3–H12 1.01 1.01 -0.50
N3–H13 0.89 1.00 8.79
C4–H14 1.21 1.08 -3.40
C6–H15 1.03 1.09 2.54
C6–H16 1.10 1.08 -0.05
C6–H17 1.10 1.09 -0.33